Reaction enthalpies from bond strengths (calculated, isolated molecules, 298.15 K, bond dissociation enthalpies in kJ/mol, machine-learned potential, ±2 kJ/mol):

CC(CC(=O)O)CC(C)(C)C + N (ammonia) → CC(C)(C)CC(N)CC(=O)O + C (methane); broken C-C in CC(CC(=O)O)CC(C)(C)C 362, N-H in N (ammonia) 449; formed C-N in CC(C)(C)CC(N)CC(=O)O 358, C-H in C (methane) 438; ΔH 811 - 796 = 15 kJ/mol